# Acidities of ONc1ccsc1 (calculated, isolated molecules, 298.15 K, machine-learned potential, ±0.019 eV)

{"ion_formed": "O[N-]c1ccsc1", "atom": "N", "deprotonation_enthalpy_ev": 15.613}
{"ion_formed": "[O-]Nc1ccsc1", "atom": "O", "deprotonation_enthalpy_ev": 15.813}